Computed conformers (gas phase, atoms numbered as in the SMILES, hydrogens last, ±0.4 kJ/mol)

**CP(C)c1cnnc(Oc2ncnc(Oc3ccc[nH]3)n2)n1**

conformer,shape,energy above the lowest (kJ/mol)
1,C1-P2-C4-C5 -32°; N7-C8-O9-C10 97°; C8-O9-C10-N11 177°; N13-C14-O15-C16 -174°; C14-O15-C16-C17 123°,0.0
2,C1-P2-C4-C5 133°; N7-C8-O9-C10 108°; C8-O9-C10-N11 173°; N13-C14-O15-C16 -176°; C14-O15-C16-C17 -43°,8.7
3,C1-P2-C4-C5 57°; N7-C8-O9-C10 -105°; C8-O9-C10-N11 5°; N13-C14-O15-C16 -178°; C14-O15-C16-C17 173°; hydrogen bond N20-H···N21 2.07 Å,10.2
4,C1-P2-C4-C5 -162°; N7-C8-O9-C10 95°; C8-O9-C10-N11 0°; N13-C14-O15-C16 -178°; C14-O15-C16-C17 177°; hydrogen bond N20-H···N21 2.06 Å,10.5
5,C1-P2-C4-C5 54°; N7-C8-O9-C10 104°; C8-O9-C10-N11 -6°; N13-C14-O15-C16 0°; C14-O15-C16-C17 180°; hydrogen bond N20-H···N13 2.06 Å,14.1

**COc1ccc(CC(=O)C[C@@H](O)[C@@H]2CO2)cc1**

conformer,shape,energy above the lowest (kJ/mol)
1,C1-O2-C3-C4 -1°; C5-C6-C7-C8 105°; C6-C7-C8-O9 100°; C7-C8-C10-C11 164°; C8-C10-C11-O12 62°; hydrogen bond O12-H···O9 2.05 Å,0.0
2,C1-O2-C3-C4 1°; C5-C6-C7-C8 -63°; C6-C7-C8-O9 103°; C7-C8-C10-C11 163°; C8-C10-C11-O12 63°; hydrogen bond O12-H···O9 2.04 Å,0.4
3,C1-O2-C3-C4 179°; C5-C6-C7-C8 66°; C6-C7-C8-O9 -109°; C7-C8-C10-C11 98°; C8-C10-C11-O12 -57°; hydrogen bond O12-H···O15 2.19 Å,2.4
4,C1-O2-C3-C4 180°; C5-C6-C7-C8 114°; C6-C7-C8-O9 58°; C7-C8-C10-C11 82°; C8-C10-C11-O12 -64°; hydrogen bond O12-H···O15 2.16 Å,3.3
5,C1-O2-C3-C4 1°; C5-C6-C7-C8 -67°; C6-C7-C8-O9 -4°; C7-C8-C10-C11 171°; C8-C10-C11-O12 62°; hydrogen bond O12-H···O9 2.07 Å,6.3

**COc1ccc(CC(=O)C[C@@H](O)[C@H]2CO2)cc1**

conformer,shape,energy above the lowest (kJ/mol)
1,C1-O2-C3-C4 176°; C5-C6-C7-C8 -77°; C6-C7-C8-O9 100°; C7-C8-C10-C11 133°; C8-C10-C11-O12 167°; hydrogen bond O12-H···O15 2.18 Å,0.0
2,C1-O2-C3-C4 179°; C5-C6-C7-C8 73°; C6-C7-C8-O9 -128°; C7-C8-C10-C11 165°; C8-C10-C11-O12 67°; hydrogen bond O12-H···O9 2.11 Å,2.4
3,C1-O2-C3-C4 -2°; C5-C6-C7-C8 70°; C6-C7-C8-O9 -103°; C7-C8-C10-C11 -138°; C8-C10-C11-O12 -65°; hydrogen bond O12-H···O9 2.02 Å,2.6
4,C1-O2-C3-C4 -178°; C5-C6-C7-C8 111°; C6-C7-C8-O9 105°; C7-C8-C10-C11 167°; C8-C10-C11-O12 66°; hydrogen bond O12-H···O9 2.11 Å,2.7
5,C1-O2-C3-C4 179°; C5-C6-C7-C8 68°; C6-C7-C8-O9 -117°; C7-C8-C10-C11 97°; C8-C10-C11-O12 -59°,5.6

**COC(=O)C[C@@H](F)C#N**

conformer,shape,energy above the lowest (kJ/mol)
1,C1-O2-C3-O4 1°; O2-C3-C5-C6 -151°; C3-C5-C6-F7 70°,0.0
2,C1-O2-C3-O4 0°; O2-C3-C5-C6 162°; C3-C5-C6-F7 170°,1.6
3,C1-O2-C3-O4 1°; O2-C3-C5-C6 42°; C3-C5-C6-F7 60°,4.0
4,C1-O2-C3-O4 -2°; O2-C3-C5-C6 -30°; C3-C5-C6-F7 180°,5.1